## Computed bonds broken and formed (isolated molecules, 298.15 K, bond dissociation enthalpies in kJ/mol, ±2 kJ/mol)

Nc1ccc(COCc2ccc(N)cc2)cc1 + ClCl → Nc1ccc(Cl)cc1 + Nc1ccc(COCCl)cc1; broken C-C in Nc1ccc(COCc2ccc(N)cc2)cc1 424, Cl-Cl in ClCl 242; formed C-Cl in Nc1ccc(Cl)cc1 409, C-Cl in Nc1ccc(COCCl)cc1 354; ΔH 666 - 763 = -97 kJ/mol

CC(=O)CCN(C)C=O + O → CN(C=O)CCO + CC=O; broken C-C in CC(=O)CCN(C)C=O 358, O-H in O 496; formed C-O in CN(C=O)CCO 402, C-H in CC=O 373; ΔH 854 - 775 = 79 kJ/mol